# Conformers of Cc1c(CO)ccc2[nH]c(/C(=N/O)OC(F)(F)F)cc12 (computed, isolated molecules, atoms numbered as in the SMILES, hydrogens last, ±0.4 kJ/mol)

conformer: shape | relative energy (kJ/mol)
- 1: C2-C3-C4-O5 -71°; C3-C4-O5-H26 -49°; N9-C10-C11-N12 0°; C11-N12-O13-H30 179°; C10-C11-O14-C15 114° | 0.00
- 2: C2-C3-C4-O5 72°; C3-C4-O5-H26 50°; N9-C10-C11-N12 -1°; C11-N12-O13-H30 179°; C10-C11-O14-C15 116° | 0.17
- 3: C2-C3-C4-O5 76°; C3-C4-O5-H26 -179°; N9-C10-C11-N12 4°; C11-N12-O13-H30 -180°; C10-C11-O14-C15 91° | 4.91
- 4: C2-C3-C4-O5 -75°; C3-C4-O5-H26 178°; N9-C10-C11-N12 -2°; C11-N12-O13-H30 178°; C10-C11-O14-C15 112° | 5.56
- 5: C2-C3-C4-O5 -177°; C3-C4-O5-H26 -178°; N9-C10-C11-N12 -1°; C11-N12-O13-H30 179°; C10-C11-O14-C15 111° | 5.95